One bond to hydrogen stretched or pressed: computed positions (Å) and forces (kJ/mol/Å, ±0.9); atoms in the order of the SMILES, hydrogens last

molecule,bond,relaxed length (Å),length (Å),"force on H, away from its neighbour (kJ/mol/Å)",energy above the relaxed shape (kJ/mol)
CC(=S)OC(F)(F)F,C1–H9,1.090,0.960,610.8,34.8

CC(=S)OC(F)(F)F:

C1: at (1.515, 0.576, 0.872); force (233.1, -464.8, -259.0)
C2: at (0.418, -0.336, 0.433); force (4.4, -13.2, -3.3)
S3: at (0.211, -1.868, 0.887); force (-1.6, -0.1, -0.7)
O4: at (-0.384, 0.376, -0.428); force (-0.1, 2.1, -0.1)
C5: at (-1.492, -0.181, -1.010); force (-2.7, -3.0, 1.4)
F6: at (-2.023, 0.768, -1.762); force (0.4, 0.4, -0.2)
F7: at (-1.190, -1.209, -1.784); force (0.4, 1.7, 1.0)
F8: at (-2.391, -0.560, -0.119); force (1.7, 1.4, -1.5)
H9: at (1.136, 1.348, 1.299); force (-240.9, 490.6, 272.6)
H10: at (2.179, 0.059, 1.554); force (1.8, -5.4, -6.6)
H11: at (2.069, 0.923, 0.000); force (3.4, -9.6, -3.5)